Conformers of C=C(C(=O)OC)[C@H]1CN[C@H]2C[C@H]3CCCCC[C@@H]3N[C@H]2C1 (calculated, isolated molecules, atoms numbered as in the SMILES, hydrogens last, machine-learned potential, ±0.1 kcal/mol):

{"conformer": "1", "shape": "C1-C2-C3-O4 4°; C2-C3-O5-C6 180°; C1-C2-C7-C8 -110°", "relative_energy_kcal_per_mol": 0.00}
{"conformer": "2", "shape": "C1-C2-C3-O4 171°; C2-C3-O5-C6 179°; C1-C2-C7-C8 -15°", "relative_energy_kcal_per_mol": 0.56}
{"conformer": "3", "shape": "C1-C2-C3-O4 172°; C2-C3-O5-C6 179°; C1-C2-C7-C8 -14°", "relative_energy_kcal_per_mol": 0.57}
{"conformer": "4", "shape": "C1-C2-C3-O4 170°; C2-C3-O5-C6 178°; C1-C2-C7-C8 -13°", "relative_energy_kcal_per_mol": 0.73}